Geometry (computed, isolated molecules, Å, at the energy minimum)

31
C13H13F3O2
C 0.071 -2.340 3.679
H -1.758 -0.026 -2.716
H 2.464 0.659 -2.908
C 1.218 1.056 -5.042
C -1.408 0.093 2.188
F -1.214 -2.659 3.484
H 2.670 0.020 -0.556
H -2.441 1.472 3.589
C -0.670 -0.354 -0.892
H 1.706 1.951 -4.652
C 1.692 0.020 -1.018
H -1.545 -0.665 -0.342
C -1.576 1.436 1.536
F 0.371 -2.576 4.944
O 0.326 -1.049 3.423
H 1.734 -1.147 1.397
O 0.094 0.702 -4.259
H 0.837 1.256 -6.038
C -1.528 1.338 3.031
C -0.095 -0.578 2.152
H -2.270 -0.561 2.197
C 0.580 -0.335 -0.256
H 1.940 0.239 -5.086
C -0.797 -0.003 -2.222
H -0.631 1.680 3.526
H -0.716 1.849 1.033
H -2.524 1.644 1.064
F 0.790 -3.172 2.921
C 1.579 0.383 -2.358
C 0.325 0.376 -2.962
C 0.774 -0.712 1.146

Structure: COc1ccc(/C=C(/OC(F)(F)F)C2CC2)cc1